Computed enthalpies of isomers (gas phase, 298.15 K, machine-learned potential, ±0.2 kcal/mol)

**C13H16O**

isomer: relative enthalpy (kcal/mol)
- C=C[C@H]1CO[C@H](Cc2ccccc2)C1: 0.0
- C=C[C@H]1CO[C@@H](Cc2ccccc2)C1: 0.4

**C5H5F4NO3**

- O=C(COC(F)(F)F)O/N=C\CF: 0.0
- O=C(COC(F)(F)F)O/N=C/CF: 0.7

**C5H9NO3**

- COC(=O)[C@H]1C[N@]1CO: 0.0
- COC(=O)[C@H]1C[N@@]1CO: 0.4

**C8H19NOSi**

- C[Si](C)(C)[C@H]1COCC[C@@H]1N: 0.0
- C[Si](C)(C)[C@H]1COCC[C@H]1N: 1.6

**C7H10O5**

- COC/C(O)=C/C(=O)CC(=O)O: 0.0
- COC/C(O)=C\C(=O)CC(=O)O: 4.3

**C9H14N2O2**

- C=C[C@H](N/C=C\C(C)=O)NC(C)=O: 0.0
- C=C[C@H](N/C=C/C(C)=O)NC(C)=O: 6.1